Calculated bonds broken and formed (gas phase, 298.15 K, bond dissociation enthalpies in kcal/mol, ±0.6 kcal/mol)

OB(O)CCOc1nsnc1Nc1nnn[nH]1 + methane (C) → CCB(O)O + COc1nsnc1Nc1nnn[nH]1: ΔH 5.7 kcal/mol
  broken: C-C in OB(O)CCOc1nsnc1Nc1nnn[nH]1 85.3, C-H in methane (C) 104.7
  formed: C-C in CCB(O)O 84.3, C-H in COc1nsnc1Nc1nnn[nH]1 100.0

OB(O)Cc1cnsc1 + chlorine (ClCl) → hydrogen chloride (Cl) + OB(O)Cc1csnc1Cl: ΔH -32.0 kcal/mol
  broken: H-C in OB(O)Cc1cnsc1 108.4, Cl-Cl in chlorine (ClCl) 57.8
  formed: H-Cl in hydrogen chloride (Cl) 103.0, C-Cl in OB(O)Cc1csnc1Cl 95.2